**Computed conformers (gas phase, atoms numbered as in the SMILES, hydrogens last, machine-learned potential, ±0.1 kcal/mol)**

**O=C(O)CBCO**

conformer	shape	energy above the lowest (kcal/mol)
1	O1-C2-O3-H8 1°; O1-C2-C4-B5 -92°; C2-C4-B5-C6 178°; C4-B5-C6-O7 1°; B5-C6-O7-H14 -179°	0.00
2	O1-C2-O3-H8 0°; O1-C2-C4-B5 -79°; C2-C4-B5-C6 7°; C4-B5-C6-O7 179°; B5-C6-O7-H14 -178°	1.17
3	O1-C2-O3-H8 0°; O1-C2-C4-B5 -81°; C2-C4-B5-C6 6°; C4-B5-C6-O7 178°; B5-C6-O7-H14 8°	1.75
4	O1-C2-O3-H8 1°; O1-C2-C4-B5 -91°; C2-C4-B5-C6 177°; C4-B5-C6-O7 0°; B5-C6-O7-H14 60°	1.94
5	O1-C2-O3-H8 1°; O1-C2-C4-B5 -98°; C2-C4-B5-C6 148°; C4-B5-C6-O7 169°; B5-C6-O7-H14 23°	2.29

**O=C(O)CBC[SiH3]**

conformer	shape	energy above the lowest (kcal/mol)
1	O1-C2-O3-H8 0°; O1-C2-C4-B5 75°; C2-C4-B5-C6 -15°; C4-B5-C6-Si7 -91°	0.00
2	O1-C2-O3-H8 1°; O1-C2-C4-B5 -97°; C2-C4-B5-C6 154°; C4-B5-C6-Si7 -96°	1.01
3	O1-C2-O3-H8 -1°; O1-C2-C4-B5 97°; C2-C4-B5-C6 -166°; C4-B5-C6-Si7 -90°	1.25

**O=C(O)CBCc1ccc([N+](=O)[O-])cc1**

conformer	shape	energy above the lowest (kcal/mol)
1	O1-C2-O3-H16 0°; O1-C2-C4-B5 64°; C2-C4-B5-C6 -18°; C4-B5-C6-C7 92°; B5-C6-C7-C8 -103°	0.00
2	O1-C2-O3-H16 0°; O1-C2-C4-B5 84°; C2-C4-B5-C6 155°; C4-B5-C6-C7 -95°; B5-C6-C7-C8 94°	1.30
3	O1-C2-O3-H16 1°; O1-C2-C4-B5 -97°; C2-C4-B5-C6 158°; C4-B5-C6-C7 -95°; B5-C6-C7-C8 -81°	1.37
4	O1-C2-O3-H16 1°; O1-C2-C4-B5 -93°; C2-C4-B5-C6 -170°; C4-B5-C6-C7 96°; B5-C6-C7-C8 -96°	1.38
5	O1-C2-O3-H16 1°; O1-C2-C4-B5 -102°; C2-C4-B5-C6 156°; C4-B5-C6-C7 -167°; B5-C6-C7-C8 -73°	2.04

**O=C(O)CBc1ccc([N+](=O)[O-])cc1**

conformer	shape	energy above the lowest (kcal/mol)
1	O1-C2-O3-H15 1°; O1-C2-C4-B5 -93°; C2-C4-B5-C6 177°; C4-B5-C6-C7 -179°; C8-C9-N10-O11 -180°	0.00
2	O1-C2-O3-H15 0°; O1-C2-C4-B5 96°; C2-C4-B5-C6 -17°; C4-B5-C6-C7 -14°; C8-C9-N10-O11 1°	0.22
3	O1-C2-O3-H15 0°; O1-C2-C4-B5 -91°; C2-C4-B5-C6 -97°; C4-B5-C6-C7 5°; C8-C9-N10-O11 -179°	0.89
4	O1-C2-O3-H15 -179°; O1-C2-C4-B5 -94°; C2-C4-B5-C6 81°; C4-B5-C6-C7 174°; C8-C9-N10-O11 0°	5.23

**O=C(O)CBc1ccco1**

conformer	shape	energy above the lowest (kcal/mol)
1	O1-C2-O3-H11 1°; O1-C2-C4-B5 -97°; C2-C4-B5-C6 159°; C4-B5-C6-C7 177°	0.00
2	O1-C2-O3-H11 1°; O1-C2-C4-B5 -93°; C2-C4-B5-C6 178°; C4-B5-C6-C7 -179°	0.06
3	O1-C2-O3-H11 0°; O1-C2-C4-B5 88°; C2-C4-B5-C6 -17°; C4-B5-C6-C7 -4°	0.21
4	O1-C2-O3-H11 1°; O1-C2-C4-B5 -94°; C2-C4-B5-C6 178°; C4-B5-C6-C7 0°	1.27
5	O1-C2-O3-H11 2°; O1-C2-C4-B5 -82°; C2-C4-B5-C6 -77°; C4-B5-C6-C7 0°	1.88

**O=C(O)CCBO**

conformer	shape	energy above the lowest (kcal/mol)
1	O1-C2-O3-H8 -1°; O1-C2-C4-C5 -18°; C2-C4-C5-B6 48°; C4-C5-B6-O7 -143°; C5-B6-O7-H14 -177°	0.00
2	O1-C2-O3-H8 -1°; O1-C2-C4-C5 -14°; C2-C4-C5-B6 52°; C4-C5-B6-O7 -145°; C5-B6-O7-H14 7°	0.95
3	O1-C2-O3-H8 1°; O1-C2-C4-C5 -95°; C2-C4-C5-B6 -180°; C4-C5-B6-O7 2°; C5-B6-O7-H14 180°	1.88
4	O1-C2-O3-H8 -1°; O1-C2-C4-C5 105°; C2-C4-C5-B6 177°; C4-C5-B6-O7 144°; C5-B6-O7-H14 178°	3.01
5	O1-C2-O3-H8 0°; O1-C2-C4-C5 -105°; C2-C4-C5-B6 -177°; C4-C5-B6-O7 -144°; C5-B6-O7-H14 2°	3.62